Conformers (computed, isolated molecules, atoms numbered as in the SMILES, hydrogens last, from a machine-learned potential, ±0.004 eV)

**CNc1cccc([C@H](O)c2ncns2)c1OCc1cccnc1**

conformer	shape	relative energy (eV)
1	C1-N2-C3-C4 -17°; C6-C7-C8-O9 -112°; C7-C8-O9-H32 -150°; C7-C8-C10-N11 143°; C7-C15-O16-C17 -99°; hydrogen bond O9-H···N11 2.13 Å	0.000
2	C1-N2-C3-C4 17°; C6-C7-C8-O9 96°; C7-C8-O9-H32 -92°; C7-C8-C10-N11 100°; C7-C15-O16-C17 95°; hydrogen bond O9-H···N11 2.20 Å	0.047
3	C1-N2-C3-C4 -17°; C6-C7-C8-O9 -105°; C7-C8-O9-H32 53°; C7-C8-C10-N11 -50°; C7-C15-O16-C17 -101°	0.047
4	C1-N2-C3-C4 -17°; C6-C7-C8-O9 -104°; C7-C8-O9-H32 53°; C7-C8-C10-N11 -51°; C7-C15-O16-C17 -98°	0.053
5	C1-N2-C3-C4 -15°; C6-C7-C8-O9 -109°; C7-C8-O9-H32 -47°; C7-C8-C10-N11 -44°; C7-C15-O16-C17 -115°	0.134

**COO[C@H]1CCC[C@H]1C1CC1**

conformer	shape	relative energy (eV)
1	C1-O2-O3-C4 120°; O2-O3-C4-C5 69°; C7-C8-C9-C10 -158°	0.000
2	C1-O2-O3-C4 -178°; O2-O3-C4-C5 -59°; C7-C8-C9-C10 -154°	0.041
3	C1-O2-O3-C4 -123°; O2-O3-C4-C5 175°; C7-C8-C9-C10 -88°	0.046
4	C1-O2-O3-C4 158°; O2-O3-C4-C5 165°; C7-C8-C9-C10 -155°	0.051
5	C1-O2-O3-C4 -147°; O2-O3-C4-C5 69°; C7-C8-C9-C10 -155°	0.080

**CSC[C@]1(F)CCCN1**

conformer	shape	relative energy (eV)
1	C1-S2-C3-C4 82°; S2-C3-C4-F5 -67°	0.000
2	C1-S2-C3-C4 82°; S2-C3-C4-F5 174°	0.029
3	C1-S2-C3-C4 -80°; S2-C3-C4-F5 64°	0.038
4	C1-S2-C3-C4 -95°; S2-C3-C4-F5 -71°	0.058
5	C1-S2-C3-C4 -95°; S2-C3-C4-F5 170°	0.103

**C=CC[C@](O)(C#N)CCF**

conformer	shape	relative energy (eV)
1	C1-C2-C3-C4 -105°; C2-C3-C4-O5 58°; C3-C4-O5-H16 -42°; C3-C4-C8-C9 66°; C4-C8-C9-F10 -72°	0.000
2	C1-C2-C3-C4 -122°; C2-C3-C4-O5 -64°; C3-C4-O5-H16 167°; C3-C4-C8-C9 172°; C4-C8-C9-F10 60°	0.002
3	C1-C2-C3-C4 -106°; C2-C3-C4-O5 58°; C3-C4-O5-H16 -44°; C3-C4-C8-C9 63°; C4-C8-C9-F10 176°	0.073
4	C1-C2-C3-C4 -105°; C2-C3-C4-O5 60°; C3-C4-O5-H16 -47°; C3-C4-C8-C9 -65°; C4-C8-C9-F10 -178°	0.075
5	C1-C2-C3-C4 -103°; C2-C3-C4-O5 -177°; C3-C4-O5-H16 -54°; C3-C4-C8-C9 -61°; C4-C8-C9-F10 75°	0.081

**C=C[C@H](S/C=C/CCO)C1CCC1**

conformer	shape	relative energy (eV)
1	C1-C2-C3-S4 -118°; C2-C3-S4-C5 64°; C3-S4-C5-C6 -173°; C5-C6-C7-C8 105°; C6-C7-C8-O9 -63°	0.000
2	C1-C2-C3-S4 -119°; C2-C3-S4-C5 168°; C3-S4-C5-C6 146°; C5-C6-C7-C8 -102°; C6-C7-C8-O9 64°	0.018
3	C1-C2-C3-S4 -115°; C2-C3-S4-C5 64°; C3-S4-C5-C6 142°; C5-C6-C7-C8 121°; C6-C7-C8-O9 -67°	0.024
4	C1-C2-C3-S4 116°; C2-C3-S4-C5 -65°; C3-S4-C5-C6 -142°; C5-C6-C7-C8 106°; C6-C7-C8-O9 60°	0.057
5	C1-C2-C3-S4 -123°; C2-C3-S4-C5 -74°; C3-S4-C5-C6 -154°; C5-C6-C7-C8 -110°; C6-C7-C8-O9 61°	0.066

**CC1(C=O)OCCO1**

conformer	shape	relative energy (eV)
1	C1-C2-C3-O4 -1°	0.000
2	C1-C2-C3-O4 -121°	0.028